Enthalpies of isomers of C2H3BN2O2S, computed (gas phase, 298.15 K, machine-learned potential, ±0.4 kcal/mol):

isomer: enthalpy above the lowest of these (kcal/mol)
OB(O)c1ncsn1: 0.0
OB(O)c1cnsn1: 6.2